# Vibrations of C#C[C@@H]1Cc2nnoc2[C@@H]([C@H](Cl)C(=O)O)N[C@H](C(C)=O)C1, C13H14ClN3O4, computed (isolated molecules, harmonic)

Harmonic vibrations (cm^-1): 24, 38, 49, 71, 79, 94, 98, 108, 110, 136, 156, 182, 201, 208, 219, 252, 282, 287, 296, 338, 386, 398, 402, 452, 477, 500, 529, 557, 601, 611, 629, 636, 652, 653, 656, 688, 701, 731, 759, 780, 795, 827, 854, 865, 905, 943, 955, 972, 998, 1019, 1028, 1047, 1080, 1115, 1119, 1153, 1172, 1199, 1204, 1219, 1233, 1245, 1268, 1300, 1303, 1315, 1321, 1344, 1365, 1370, 1387, 1394, 1402, 1423, 1442, 1446, 1474, 1478, 1480, 1489, 1523, 1664, 1772, 1818, 2172, 3015, 3023, 3046, 3051, 3075, 3094, 3107, 3121, 3126, 3129, 3163, 3462, 3498, 3764
Zero-point energy: 697.4 kJ/mol
Entropy at 298.15 K (vibrations below 60 cm^-1 counted as 60): 612.3 J/(mol K)
Rotational constants (GHz): 0.398, 0.251, 0.187